Relaxed molecules: calculated positions (Å); atoms in the order of the SMILES, hydrogens last

atom	x (Å)	y (Å)	z (Å)
C1	0.021	2.484	-0.312
C2	0.036	1.053	0.159
O3	-0.082	0.769	1.337
C4	0.227	0.028	-0.892
C5	-0.032	-1.280	-0.744
C6	-0.582	-1.946	0.472
S7	0.756	-2.579	1.533
H8	0.979	2.725	-0.775
H9	-0.748	2.621	-1.072
H10	-0.158	3.149	0.527
H11	0.602	0.379	-1.845
H12	0.187	-1.932	-1.581
H13	-1.159	-2.824	0.190
H14	-1.201	-1.279	1.063
H15	1.153	-1.367	1.936

Bonds of each atom but hydrogen, with their lengths:
C1: C2 1.507, H8 1.091, H9 1.090, H10 1.085
C2: C1 1.507, O3 1.217, C4 1.480
O3: C2 1.217
C4: C2 1.480, C5 1.342, H11 1.083
C5: C4 1.342, C6 1.492, H12 1.083
C6: C5 1.492, S7 1.821, H13 1.088, H14 1.085
S7: C6 1.821, H15 1.338

Double bonds: C2=O3, C4=C5

SMILES: CC(=O)/C=C\CS


atom	x (Å)	y (Å)	z (Å)
C1	-0.848	3.102	0.757
O2	-0.113	1.958	0.301
C3	-0.858	0.858	0.133
O4	-2.044	0.825	0.352
C5	-0.022	-0.288	-0.346
C6	-0.574	-1.338	-0.966
C7	-2.016	-1.566	-1.271
F8	-2.117	-1.931	-2.582
F9	-2.456	-2.628	-0.540
C10	1.440	-0.195	-0.095
C11	2.280	-1.425	0.053
C12	1.970	-0.584	1.260
H13	-1.342	2.880	1.698
H14	-1.595	3.385	0.020
H15	-0.112	3.887	0.881
H16	0.068	-2.135	-1.318
H17	-2.673	-0.726	-1.088
H18	1.916	0.666	-0.543
H19	1.799	-2.389	-0.010
H20	3.282	-1.393	-0.346
H21	2.755	0.021	1.686
H22	1.260	-0.986	1.967

Bonds of each atom but hydrogen, with their lengths:
C1: O2 1.434, H13 1.086, H14 1.087, H15 1.083
O2: C1 1.434, C3 1.339
C3: O2 1.339, O4 1.207, C5 1.497
O4: C3 1.207
C5: C3 1.497, C6 1.339, C10 1.486
C6: C5 1.339, C7 1.491, H16 1.082
C7: C6 1.491, F8 1.365, F9 1.362, H17 1.082
F8: C7 1.365
F9: C7 1.362
C10: C5 1.486, C11 1.497, C12 1.506, H18 1.081
C11: C10 1.497, C12 1.503, H19 1.079, H20 1.079
C12: C10 1.506, C11 1.503, H21 1.079, H22 1.080

Double bonds: C3=O4, C5=C6

SMILES: COC(=O)/C(=C\C(F)F)C1CC1


atom	x (Å)	y (Å)	z (Å)
F1	1.992	-0.508	3.987
C2	0.982	0.300	3.646
F3	1.374	1.551	3.933
F4	-0.044	0.021	4.458
C5	0.611	0.153	2.203
C6	1.599	-0.119	1.261
C7	1.266	-0.222	-0.080
C8	-0.055	-0.037	-0.505
C9	-0.382	-0.128	-1.921
C10	0.374	0.053	-3.054
N11	-0.385	-0.116	-4.185
C12	-1.588	-0.400	-3.750
N13	-1.646	-0.409	-2.392
C14	-1.033	0.244	0.454
C15	-0.706	0.334	1.799
H16	2.620	-0.270	1.580
H17	2.029	-0.463	-0.807
H18	1.414	0.322	-3.112
H19	-2.448	-0.607	-4.362
H20	-2.443	-0.662	-1.835
H21	-2.056	0.418	0.150
H22	-1.471	0.548	2.531

Bonds of each atom but hydrogen, with their lengths:
F1: C2 1.338
C2: F1 1.338, F3 1.342, F4 1.338, C5 1.497
F3: C2 1.342
F4: C2 1.338
C5: C2 1.497, C6 1.392, C15 1.389
C6: C5 1.392, C7 1.386, H16 1.080
C7: C6 1.386, C8 1.400, H17 1.081
C8: C7 1.400, C9 1.456, C14 1.398
C9: C8 1.456, C10 1.374, N13 1.378
C10: C9 1.374, N11 1.373, H18 1.076
N11: C10 1.373, C12 1.310
C12: N11 1.310, N13 1.359, H19 1.076
N13: C9 1.378, C12 1.359, H20 1.005
C14: C8 1.398, C15 1.387, H21 1.081
C15: C5 1.389, C14 1.387, H22 1.080

Aromatic bonds: C5:C6, C5:C15, C6:C7, C7:C8, C8:C14, C9:C10, C9:N13, C10:N11, N11:C12, C12:N13, C14:C15

SMILES: FC(F)(F)c1ccc(-c2cnc[nH]2)cc1


atom	x (Å)	y (Å)	z (Å)
C1	2.120	1.499	-0.515
C2	2.314	0.599	0.449
O3	1.380	-0.107	1.137
C4	0.015	0.179	0.832
C5	-0.372	-0.362	-0.477
C6	-0.713	-0.821	-1.538
C7	-1.112	-1.366	-2.831
C8	-0.794	-0.446	1.924
C9	-1.668	0.212	2.669
F10	-1.903	1.523	2.503
H11	1.150	1.759	-0.904
H12	2.986	1.981	-0.940
H13	3.302	0.336	0.797
H14	-0.130	1.262	0.839
H15	-2.162	-1.157	-3.026
H16	-0.970	-2.445	-2.853
H17	-0.520	-0.926	-3.631
H18	-0.660	-1.501	2.106
H19	-2.268	-0.219	3.456

Bonds of each atom but hydrogen, with their lengths:
C1: C2 1.333, H11 1.077, H12 1.078
C2: C1 1.333, O3 1.358, H13 1.080
O3: C2 1.358, C4 1.428
C4: O3 1.428, C5 1.468, C8 1.496, H14 1.093
C5: C4 1.468, C6 1.205
C6: C5 1.205, C7 1.459
C7: C6 1.459, H15 1.088, H16 1.089, H17 1.088
C8: C4 1.496, C9 1.324, H18 1.079
C9: C8 1.324, F10 1.342, H19 1.079
F10: C9 1.342

Double bonds: C1=C2, C8=C9
Triple bond: C5#C6

SMILES: C=CO[C@@H](C#CC)/C=C\F


atom	x (Å)	y (Å)	z (Å)
C1	1.615	-2.700	-0.363
S2	1.848	-1.332	0.788
C3	0.971	-0.018	-0.116
C4	1.477	1.307	0.369
C5	0.738	2.160	1.082
C6	-0.678	1.887	1.486
C7	-1.017	0.407	1.368
C8	-0.539	-0.159	0.049
O9	-1.192	0.603	-1.007
C10	-1.677	-0.123	-2.012
F11	-2.185	0.691	-2.920
F12	-2.642	-0.969	-1.623
F13	-0.740	-0.881	-2.608
H14	0.564	-2.950	-0.485
H15	2.053	-2.465	-1.330
H16	2.131	-3.558	0.064
H17	1.227	-0.144	-1.169
H18	2.500	1.552	0.114
H19	1.171	3.109	1.372
H20	-1.350	2.477	0.859
H21	-0.841	2.222	2.511
H22	-2.089	0.241	1.469
H23	-0.514	-0.155	2.157
H24	-0.832	-1.203	-0.049

Bonds of each atom but hydrogen, with their lengths:
C1: S2 1.803, H14 1.087, H15 1.087, H16 1.088
S2: C1 1.803, C3 1.820
C3: S2 1.820, C4 1.499, C8 1.526, H17 1.091
C4: C3 1.499, C5 1.335, H18 1.082
C5: C4 1.335, C6 1.498, H19 1.083
C6: C5 1.498, C7 1.523, H20 1.092, H21 1.091
C7: C6 1.523, C8 1.513, H22 1.089, H23 1.092
C8: C3 1.526, C7 1.513, O9 1.457, H24 1.089
O9: C8 1.457, C10 1.331
C10: O9 1.331, F11 1.321, F12 1.341, F13 1.345
F11: C10 1.321
F12: C10 1.341
F13: C10 1.345

Double bond: C4=C5

SMILES: CS[C@@H]1C=CCC[C@H]1OC(F)(F)F


atom	x (Å)	y (Å)	z (Å)
C1	-0.814	-1.910	-0.051
S2	0.561	-1.307	0.937
O3	1.793	-1.544	0.131
C4	0.262	0.514	0.851
C5	1.057	1.123	-0.300
N6	0.647	0.566	-1.589
C7	-1.197	0.897	0.788
F8	-1.898	0.292	1.827
H9	-0.830	-1.414	-1.018
H10	-1.741	-1.760	0.497
H11	-0.619	-2.974	-0.167
H12	0.678	0.877	1.793
H13	0.860	2.197	-0.300
H14	2.118	0.982	-0.096
H15	1.156	-0.300	-1.723
H16	0.919	1.189	-2.335
H17	-1.650	0.596	-0.153
H18	-1.299	1.975	0.909

Bonds of each atom but hydrogen, with their lengths:
C1: S2 1.797, H9 1.087, H10 1.087, H11 1.088
S2: C1 1.797, O3 1.491, C4 1.847
O3: S2 1.491
C4: S2 1.847, C5 1.526, C7 1.510, H12 1.092
C5: C4 1.526, N6 1.463, H13 1.092, H14 1.090
N6: C5 1.463, H15 1.013, H16 1.009
C7: C4 1.510, F8 1.392, H17 1.087, H18 1.090
F8: C7 1.392

Double bond: S2=O3

SMILES: C[S@@](=O)[C@@H](CN)CF